## Computed tautomeric equilibria (isolated molecules, 298.15 K, from a machine-learned potential, ±0.02 eV)

| tautomer A | tautomer B | ΔH (A to B) (eV) | ΔG (A to B) (eV) |
| --- | --- | --- | --- |
| NC(=O)c1c[nH]c(CO)n1 | N=C(O)c1cnc(CO)[nH]1 | 0.631 | 0.645 |
| NC(=O)c1c[nH]c(CO)n1 | N=C(O)C1C=NC(CO)=N1 | 1.455 | 1.473 |
| NC(=O)c1c[nH]c(CO)n1 | NC(=O)c1cnc(CO)[nH]1 | 0.073 | 0.063 |
| NC(=O)c1c[nH]c(CO)n1 | NC(=O)C1C=NC(CO)=N1 | 0.807 | 0.814 |
| CC(=O)CC=CC(O)Cc1ccccc1 | CC(=O)C=CCC(O)Cc1ccccc1 | -0.110 | -0.167 |
| CC(=O)CC=CC(O)Cc1ccccc1 | C=C(O)CC=CC(O)Cc1ccccc1 | 0.500 | 0.501 |
| CC(=O)CC=CC(O)Cc1ccccc1 | C=C(O)C=CCC(O)Cc1ccccc1 | 0.380 | 0.345 |
| CC(=O)CC=CC(O)Cc1ccccc1 | CC(O)=CC=CC(O)Cc1ccccc1 | 0.240 | 0.238 |